## Vibrations, calculated (isolated molecules, harmonic)

### CN[C@H](c1c(C)sc(N)c1/N=N/c1nnon1)C(F)F, C9H11F2N7OS

Frequencies (harmonic, cm-1): 32, 39, 55, 57, 69, 72, 89, 111, 130, 152, 154, 187, 223, 224, 237, 265, 278, 298, 326, 331, 340, 365, 415, 426, 465, 496, 527, 549, 575, 602, 641, 650, 656, 666, 714, 758, 763, 807, 811, 889, 926, 941, 973, 1017, 1043, 1047, 1055, 1079, 1091, 1113, 1156, 1172, 1176, 1188, 1231, 1259, 1321, 1332, 1348, 1359, 1384, 1390, 1414, 1425, 1434, 1459, 1488, 1492, 1497, 1501, 1513, 1519, 1548, 1571, 1620, 1637, 2980, 3043, 3051, 3073, 3110, 3121, 3130, 3134, 3467, 3514, 3702
Zero-point energy: 139.4 kcal/mol
Entropy at 298.15 K (vibrations below 60 cm^-1 counted as 60): 608.0 J/(mol K)
Rotational constants (GHz): 0.470, 0.218, 0.175

### O=C(O)N1CCCOC1, C5H9NO3

Frequencies (harmonic, cm-1): 58, 105, 189, 288, 350, 413, 456, 465, 534, 552, 583, 661, 786, 788, 868, 901, 926, 984, 1022, 1072, 1095, 1122, 1173, 1220, 1242, 1258, 1302, 1338, 1356, 1375, 1389, 1410, 1435, 1481, 1484, 1495, 1509, 1525, 1793, 2983, 3008, 3042, 3051, 3104, 3122, 3157, 3194, 3816
Zero-point energy: 95.0 kcal/mol
Entropy at 298.15 K (vibrations below 60 cm^-1 counted as 60): 367.9 J/(mol K)
Rotational constants (GHz): 2.962, 1.387, 1.088

### c1cc2ncc(CCCc3cnsc3)cc2[nH]1, C13H13N3S

Frequencies (harmonic, cm-1): 39, 46, 60, 80, 85, 167, 210, 255, 268, 296, 326, 350, 387, 426, 438, 466, 499, 523, 564, 612, 618, 638, 652, 700, 735, 740, 794, 797, 801, 805, 848, 864, 872, 881, 897, 900, 903, 930, 957, 980, 1010, 1035, 1073, 1078, 1112, 1152, 1163, 1176, 1218, 1238, 1255, 1275, 1284, 1310, 1331, 1351, 1372, 1378, 1388, 1393, 1422, 1431, 1448, 1486, 1491, 1497, 1543, 1552, 1579, 1600, 1669, 3028, 3033, 3034, 3070, 3077, 3084, 3144, 3170, 3182, 3237, 3257, 3276, 3687
Zero-point energy: 150.1 kcal/mol
Entropy at 298.15 K (vibrations below 60 cm^-1 counted as 60): 495.4 J/(mol K)
Rotational constants (GHz): 0.633, 0.473, 0.344

### CC(C)(C)CC(N)CC(C)(C)C, C11H25N

Frequencies (harmonic, cm-1): 40, 49, 79, 120, 159, 221, 231, 235, 238, 260, 272, 282, 295, 305, 316, 340, 344, 356, 384, 397, 407, 411, 432, 472, 502, 581, 740, 782, 852, 876, 899, 923, 947, 948, 949, 954, 958, 960, 965, 993, 1038, 1044, 1047, 1054, 1095, 1132, 1152, 1207, 1227, 1250, 1278, 1285, 1294, 1308, 1328, 1356, 1377, 1392, 1398, 1399, 1400, 1404, 1420, 1426, 1431, 1472, 1479, 1485, 1489, 1492, 1494, 1496, 1499, 1511, 1514, 1516, 1517, 1527, 1532, 1659, 2990, 3003, 3017, 3018, 3019, 3021, 3024, 3026, 3039, 3044, 3058, 3086, 3091, 3093, 3094, 3096, 3097, 3100, 3100, 3102, 3105, 3112, 3141, 3485, 3581
Zero-point energy: 217.9 kcal/mol
Entropy at 298.15 K (vibrations below 60 cm^-1 counted as 60): 505.3 J/(mol K)
Rotational constants (GHz): 1.749, 0.421, 0.402